Effects of one substituent (calculated, gas phase, 298.15 K, from a machine-learned potential, ±2 kJ/mol)

**Bond dissociation enthalpy**

| substituent | molecule | product | bond dissociation enthalpy (kJ/mol) |
| --- | --- | --- | --- |
| oxiranyl | O=C(O)CNC1CO1 | O=[C]CNC1CO1 + [OH] | 460.5 |
| cyclopropyl | O=C(O)CNC1CC1 | O=[C]CNC1CC1 + [OH] | 454.7 |
| fluoromethyl | O=C(O)CNCF | O=[C]CNCF + [OH] | 459.4 |
| amino | NNCC(=O)O | NNC[C]=O + [OH] | 457.1 |
| aminomethyl | NCNCC(=O)O | NCNC[C]=O + [OH] | 454.9 |
| phenoxy | O=C(O)CNOc1ccccc1 | O=[C]CNOc1ccccc1 + [OH] | 459.3 |
| methylthio | CSNCC(=O)O | CSNC[C]=O + [OH] | 455.9 |
| 2-furyl | O=C(O)CNc1ccco1 | O=[C]CNc1ccco1 + [OH] | 458.4 |
| cyano | N#CNCC(=O)O | N#CNC[C]=O + [OH] | 462.8 |
| trimethylsilyl | C[Si](C)(C)NCC(=O)O | C[Si](C)(C)NC[C]=O + [OH] | 454.7 |
| silyl | O=C(O)CN[SiH3] | O=[C]CN[SiH3] + [OH] | 457.0 |
| 4-nitrophenyl | O=C(O)CNc1ccc([N+](=O)[O-])cc1 | O=[C]CNc1ccc([N+](=O)[O-])cc1 + [OH] | 462.5 |
| carboxymethyl | O=C(O)CNCC(=O)O | O=[C]CNCC(=O)O + [OH] | 451.7 |
| benzyl | O=C(O)CNCc1ccccc1 | O=[C]CNCc1ccccc1 + [OH] | 454.4 |
| acetoxy | CC(=O)ONCC(=O)O | CC(=O)ONC[C]=O + [OH] | 456.2 |
| formyl | O=CNCC(=O)O | O=[C]CNC=O + [OH] | 464.9 |
| chloromethyl | O=C(O)CNCCl | O=[C]CNCCl + [OH] | 461.9 |
| 2-oxopropyl | CC(=O)CNCC(=O)O | CC(=O)CNC[C]=O + [OH] | 454.3 |
| tert-butyl | CC(C)(C)NCC(=O)O | CC(C)(C)NC[C]=O + [OH] | 457.9 |
| dihydroxyboryl | O=C(O)CNB(O)O | O=[C]CNB(O)O + [OH] | 462.3 |

| substituent | molecule | product | bond dissociation enthalpy (kJ/mol) |
| --- | --- | --- | --- |
| methoxymethyl | COCCSC(=O)CSC | [CH2]COC + CSCC(=O)[S] | 308.2 |
| 4-cyanophenyl | CSCC(=O)SCc1ccc(C#N)cc1 | CSCC(=O)[S] + [CH2]c1ccc(C#N)cc1 | 253.2 |
| 4-chlorophenyl | CSCC(=O)SCc1ccc(Cl)cc1 | CSCC(=O)[S] + [CH2]c1ccc(Cl)cc1 | 255.3 |
| cyclopropyl | CSCC(=O)SCC1CC1 | CSCC(=O)[S] + [CH2]C1CC1 | 295.2 |
| methylsulfonyl | CSCC(=O)SCS(C)(=O)=O | CSCC(=O)[S] + [CH2]S(C)(=O)=O | 313.3 |
| H | CSCC(=O)SC | CSCC(=O)[S] + [CH3] | 304.3 |
| carboxymethyl | CSCC(=O)SCCC(=O)O | CSCC(=O)[S] + [CH2]CC(=O)O | 307.0 |
| 2-hydroxyethyl | CSCC(=O)SCCCO | CSCC(=O)[S] + [CH2]CCO | 313.7 |

**Deprotonation enthalpy**

| substituent | molecule | product | deprotonation enthalpy (kJ/mol) |
| --- | --- | --- | --- |
| formyl | O=CCCc1cccc(Cl)c1 | O=C[CH-]Cc1cccc(Cl)c1 | 1483.1 |
| methylsulfonyl | CS(=O)(=O)CCc1cccc(Cl)c1 | CS(=O)(=O)[CH-]Cc1cccc(Cl)c1 | 1515.7 |
| carboxy | O=C(O)CCc1cccc(Cl)c1 | O=C(O)[CH-]Cc1cccc(Cl)c1 | 1506.7 |
| cyano | N#CCCc1cccc(Cl)c1 | N#C[CH-]Cc1cccc(Cl)c1 | 1532.4 |
| nitro | O=[N+]([O-])CCc1cccc(Cl)c1 | O=[N+]([O-])[CH-]Cc1cccc(Cl)c1 | 1456.8 |
| carbamoyl | NC(=O)CCc1cccc(Cl)c1 | NC(=O)[CH-]Cc1cccc(Cl)c1 | 1533.9 |
| acetyl | CC(=O)CCc1cccc(Cl)c1 | CC(=O)[CH-]Cc1cccc(Cl)c1 | 1495.0 |
| methoxycarbonyl | COC(=O)CCc1cccc(Cl)c1 | COC(=O)[CH-]Cc1cccc(Cl)c1 | 1519.5 |